A relaxed molecule: computed positions (nm); atoms in the order of the SMILES, hydrogens last

atom x y z
C1 0.0463 0.0834 0.1213
C2 0.0356 0.0068 -0.0077
C3 -0.0807 -0.0093 -0.0724
C4 -0.2131 0.0474 -0.0262
C5 -0.2564 -0.0105 0.1013
N6 -0.2884 -0.0563 0.2025
B7 0.1637 -0.0595 -0.0680
O8 0.2820 -0.0387 -0.0026
O9 0.1516 -0.1338 -0.1822
H10 0.1429 0.1327 0.1292
H11 0.0374 0.0157 0.2064
H12 -0.0320 0.1585 0.1318
H13 -0.0827 -0.0674 -0.1637
H14 -0.2067 0.1555 -0.0130
H15 -0.2909 0.0284 -0.0999
H16 0.3585 -0.0807 -0.0418
H17 0.2330 -0.1720 -0.2150

Bonds of each atom but hydrogen, with their lengths:
C1: C2 0.1504, H10 0.1087, H11 0.1091, H12 0.1090
C2: C1 0.1504, C3 0.1341, B7 0.1563
C3: C2 0.1341, C4 0.1513, H13 0.1082
C4: C3 0.1513, C5 0.1466, H14 0.1091, H15 0.1088
C5: C4 0.1466, N6 0.1156
N6: C5 0.1156
B7: C2 0.1563, O8 0.1368, O9 0.1368
O8: B7 0.1368, H16 0.0957
O9: B7 0.1368, H17 0.0957

Double bond: C2=C3
Triple bond: C5#N6

SMILES: C/C(=C\CC#N)B(O)O